Calculated geometry (isolated molecules, Å, at the energy minimum)

48
C15H24ClN3O4S
N 1.3455 -1.8192 2.1719
H -1.8691 2.5532 1.2888
O 2.0974 1.2274 -0.4646
H 0.3020 4.3686 0.6360
C 2.3821 -3.6201 0.6208
N 0.1887 -0.6835 -2.7700
Cl -0.9938 2.5277 -2.3214
H -3.7085 3.2087 -0.1905
H 0.9772 -4.4273 2.5408
H -4.0658 4.8846 -0.6251
H -0.0014 -5.9598 0.9358
O 0.2786 -0.0629 -0.1420
H 2.2634 -5.7685 0.2186
C 0.2532 -4.9538 0.6112
C 0.9693 1.0925 -0.0707
O 0.4430 -2.3072 0.0859
H 2.9445 -3.0614 -0.1234
C -1.1544 3.3400 -0.5919
H 0.4997 2.1608 1.6601
C 0.1809 2.1743 0.6184
H -0.4966 -0.8199 2.1526
H 0.0866 -1.2876 3.7696
H -2.2585 6.3912 -1.1637
C -1.6195 5.5417 -1.3948
H 2.0660 -1.0718 -0.2356
H -3.5859 3.7239 -1.8835
N -2.0444 4.4019 -0.6007
C 0.3559 -3.9723 1.7651
C 1.0305 -1.2227 -0.5329
H 3.0554 -3.8940 1.4342
C -3.4277 4.0314 -0.8444
C 0.0134 -1.5861 2.7280
H 1.0676 3.6609 -0.8184
S -1.0199 -3.1412 2.5757
C 0.9975 -1.4720 -2.0420
H -1.6789 5.3302 -2.4677
H 0.2035 -0.7940 -3.7675
H 1.9716 -2.1533 2.8937
H -0.5923 5.7997 -1.1468
H 1.6358 -4.7567 -1.0772
C 0.2797 3.5497 -0.0810
C 1.1966 -2.8489 1.1729
C 1.6898 -4.8692 0.0024
C -1.3509 2.1873 0.4032
O 1.6820 -2.3721 -2.4912
H -1.8166 1.2789 0.0378
H -0.2822 0.1091 -2.3700
H -0.4909 -4.6184 -0.1066
SMILES: CN(C)[C@]1(Cl)C[C@@H](C(=O)O[C@@H](O[C@]23CCC[C@@H]2SCN3)C(N)=O)C1

18
C4H9NO4
H -0.6042 -1.9825 -2.1636
O -1.9967 0.2285 1.3797
C -1.3357 1.0198 0.4159
O 2.6816 -1.2312 1.4469
C 0.9130 0.2535 1.1894
C -0.0111 0.3982 0.0039
H 0.4325 -0.5621 -2.4226
H -1.1721 1.9993 0.8635
H 0.5055 -0.4055 1.9463
H -1.3207 -0.3598 -2.1818
H -1.9565 1.1578 -0.4741
O -0.2289 -0.9113 -0.4940
C -0.4431 -0.9437 -1.8939
H 1.1577 1.2225 1.6195
O 2.7281 0.1101 -0.2555
H -2.0352 -0.6638 1.0227
H 0.4736 1.0161 -0.7567
N 2.2123 -0.3459 0.7544
SMILES: CO[C@@H](CO)C[N+](=O)[O-]

34
C13H17N3O
C -1.7360 -2.1697 2.4897
H -2.9558 -0.2223 -0.0003
C -2.0659 -2.6283 3.8081
H 0.6133 1.3331 0.8829
H 3.9772 0.7435 -0.5385
H 3.4412 -0.7347 -1.3635
H -1.4364 -1.2430 -2.1678
H 1.9301 0.4709 1.6769
H 0.1395 -3.2099 2.4357
C 0.0718 1.4149 -1.5975
H -3.5418 -1.0291 2.2706
C -0.5358 -2.5614 1.8968
H -1.9507 2.8270 -2.5540
C 3.2907 -0.1147 -0.4802
C 1.5383 1.0475 -1.5863
H 0.2641 -1.1046 -1.7057
H -1.3484 4.3044 -1.7447
C -2.6143 -1.3272 1.8037
C -0.7477 -0.7821 -1.4568
N -0.9415 0.6570 -1.5472
C -1.4217 3.2239 -1.6905
O -0.0756 2.7536 -1.6693
C 1.6676 1.0712 0.8076
C -0.2175 -2.1045 0.6247
H 0.7234 -2.3835 0.1715
C -1.0873 -1.2679 -0.0697
H 1.7552 0.4330 -2.4626
N -2.3311 -2.9982 4.8732
H -1.9460 2.9162 -0.7886
C -2.2866 -0.8832 0.5324
H 2.2619 1.9969 0.8259
N 1.9003 0.2933 -0.3979
H 2.1167 1.9772 -1.6796
H 3.5488 -0.6994 0.4011
SMILES: CO/C(CN(C)C)=N/Cc1ccc(C#N)cc1